Proton affinities of NCc1cccnc1-c1ccccc1 (computed, gas phase, 298.15 K, from a machine-learned potential, ±2 kJ/mol):

ion formed,atom,proton affinity (kJ/mol)
NCc1ccc[nH+]c1-c1ccccc1,N,977
[NH3+]Cc1cccnc1-c1ccccc1,N,937